Bond lengths and angles (calculated, isolated molecules, atoms numbered as in the SMILES, hydrogens last):

**N#Cc1cccc(C(=O)NC[N+](=O)[O-])c1**

| bond | length (Å) |
| --- | --- |
| N1#C2 | 1.158 |
| C2-C3 | 1.435 |
| C3:C4 | 1.395 |
| C4:C5 | 1.389 |
| C5:C6 | 1.388 |
| C6:C7 | 1.395 |
| C7-C8 | 1.492 |
| C8=O9 | 1.213 |
| C8-N10 | 1.380 |
| N10-C11 | 1.411 |
| C11-N12 | 1.526 |
| N12=O13 | 1.217 |
| N12-O14 | 1.217 |
| C7:C15 | 1.391 |
| C15:C3 | 1.396 |
| C4-H16 | 1.080 |
| C5-H17 | 1.080 |
| C6-H18 | 1.080 |
| N10-H19 | 1.005 |
| C11-H20 | 1.085 |
| C11-H21 | 1.083 |
| C15-H22 | 1.081 |

| angle | value (degrees) |
| --- | --- |
| N1-C2-C3 | 179.5 |
| C2-C3-C4 | 120.1 |
| C2-C3-C15 | 119.4 |
| C4-C3-C15 | 120.5 |
| C3-C4-C5 | 119.6 |
| C4-C5-C6 | 120.2 |
| C5-C6-C7 | 120.2 |
| C6-C7-C8 | 117.4 |
| C6-C7-C15 | 119.9 |
| C8-C7-C15 | 122.7 |
| C7-C8-O9 | 122.3 |
| C7-C8-N10 | 116.2 |
| O9-C8-N10 | 121.5 |
| C8-N10-C11 | 117.6 |

**N#Cc1cccc(C(=O)NCc2ccccc2)c1**

| bond | length (Å) |
| --- | --- |
| N1#C2 | 1.158 |
| C2-C3 | 1.435 |
| C3:C4 | 1.395 |
| C4:C5 | 1.389 |
| C5:C6 | 1.388 |
| C6:C7 | 1.394 |
| C7-C8 | 1.499 |
| C8=O9 | 1.220 |
| C8-N10 | 1.358 |
| N10-C11 | 1.456 |
| C11-C12 | 1.507 |
| C12:C13 | 1.397 |
| C13:C14 | 1.389 |
| C14:C15 | 1.393 |
| C15:C16 | 1.389 |
| C16:C17 | 1.392 |
| C7:C18 | 1.391 |
| C18:C3 | 1.396 |
| C17:C12 | 1.392 |
| C4-H19 | 1.080 |
| C5-H20 | 1.080 |
| C6-H21 | 1.080 |
| N10-H22 | 1.005 |
| C11-H23 | 1.089 |
| C11-H24 | 1.087 |
| C13-H25 | 1.082 |
| C14-H26 | 1.081 |
| C15-H27 | 1.081 |
| C16-H28 | 1.081 |
| C17-H29 | 1.083 |
| C18-H30 | 1.081 |

| angle | value (degrees) |
| --- | --- |
| N1-C2-C3 | 179.6 |
| C2-C3-C4 | 120.0 |
| C2-C3-C18 | 119.5 |
| C4-C3-C18 | 120.5 |
| C3-C4-C5 | 119.4 |
| C4-C5-C6 | 120.2 |
| C5-C6-C7 | 120.4 |
| C6-C7-C8 | 117.4 |
| C6-C7-C18 | 119.7 |
| C8-C7-C18 | 122.9 |
| C7-C8-O9 | 121.0 |
| C7-C8-N10 | 115.8 |
| O9-C8-N10 | 123.2 |
| C8-N10-C11 | 121.0 |

**NC(=O)CNC(=O)c1cccc(Br)c1**

| bond | length (Å) |
| --- | --- |
| N1-C2 | 1.351 |
| C2=O3 | 1.217 |
| C2-C4 | 1.528 |
| C4-N5 | 1.451 |
| N5-C6 | 1.353 |
| C6=O7 | 1.226 |
| C6-C8 | 1.495 |
| C8:C9 | 1.393 |
| C9:C10 | 1.388 |
| C10:C11 | 1.391 |
| C11:C12 | 1.388 |
| C12-Br13 | 1.887 |
| C12:C14 | 1.388 |
| C14:C8 | 1.395 |
| N1-H15 | 1.003 |
| N1-H16 | 1.008 |
| C4-H17 | 1.089 |
| C4-H18 | 1.085 |
| N5-H19 | 1.004 |
| C9-H20 | 1.080 |
| C10-H21 | 1.080 |
| C11-H22 | 1.080 |
| C14-H23 | 1.081 |

| angle | value (degrees) |
| --- | --- |
| N1-C2-O3 | 124.3 |
| N1-C2-C4 | 114.2 |
| O3-C2-C4 | 121.6 |
| C2-C4-N5 | 113.0 |
| C4-N5-C6 | 121.6 |
| N5-C6-O7 | 122.2 |
| N5-C6-C8 | 116.4 |
| O7-C6-C8 | 121.4 |
| C6-C8-C9 | 117.5 |
| C6-C8-C14 | 122.4 |
| C9-C8-C14 | 120.1 |
| C8-C9-C10 | 120.0 |
| C9-C10-C11 | 120.5 |
| C10-C11-C12 | 119.0 |

**NC(=O)CNC(=O)c1cccc(CO)c1**

| bond | length (Å) |
| --- | --- |
| N1-C2 | 1.352 |
| C2=O3 | 1.217 |
| C2-C4 | 1.528 |
| C4-N5 | 1.450 |
| N5-C6 | 1.353 |
| C6=O7 | 1.227 |
| C6-C8 | 1.494 |
| C8:C9 | 1.394 |
| C9:C10 | 1.387 |
| C10:C11 | 1.392 |
| C11:C12 | 1.392 |
| C12-C13 | 1.508 |
| C13-O14 | 1.417 |
| C12:C15 | 1.393 |
| C15:C8 | 1.393 |
| N1-H16 | 1.004 |
| N1-H17 | 1.009 |
| C4-H18 | 1.085 |
| C4-H19 | 1.089 |
| N5-H20 | 1.003 |
| C9-H21 | 1.080 |
| C10-H22 | 1.081 |
| C11-H23 | 1.083 |
| C13-H24 | 1.093 |
| C13-H25 | 1.090 |
| O14-H26 | 0.960 |
| C15-H27 | 1.082 |

| angle | value (degrees) |
| --- | --- |
| N1-C2-O3 | 124.2 |
| N1-C2-C4 | 114.2 |
| O3-C2-C4 | 121.6 |
| C2-C4-N5 | 112.9 |
| C4-N5-C6 | 121.8 |
| N5-C6-O7 | 121.9 |
| N5-C6-C8 | 116.5 |
| O7-C6-C8 | 121.6 |
| C6-C8-C9 | 117.4 |
| C6-C8-C15 | 122.8 |
| C9-C8-C15 | 119.8 |
| C8-C9-C10 | 119.8 |
| C9-C10-C11 | 120.1 |
| C10-C11-C12 | 120.6 |

**NC(=O)CNC(=O)c1cccc(Cl)c1**

| bond | length (Å) |
| --- | --- |
| N1-C2 | 1.351 |
| C2=O3 | 1.217 |
| C2-C4 | 1.528 |
| C4-N5 | 1.451 |
| N5-C6 | 1.353 |
| C6=O7 | 1.226 |
| C6-C8 | 1.495 |
| C8:C9 | 1.393 |
| C9:C10 | 1.388 |
| C10:C11 | 1.391 |
| C11:C12 | 1.388 |
| C12-Cl13 | 1.730 |
| C12:C14 | 1.388 |
| C14:C8 | 1.394 |
| N1-H15 | 1.003 |
| N1-H16 | 1.008 |
| C4-H17 | 1.089 |
| C4-H18 | 1.085 |
| N5-H19 | 1.004 |
| C9-H20 | 1.080 |
| C10-H21 | 1.080 |
| C11-H22 | 1.080 |
| C14-H23 | 1.081 |

| angle | value (degrees) |
| --- | --- |
| N1-C2-O3 | 124.2 |
| N1-C2-C4 | 114.2 |
| O3-C2-C4 | 121.6 |
| C2-C4-N5 | 112.9 |
| C4-N5-C6 | 121.6 |
| N5-C6-O7 | 122.2 |
| N5-C6-C8 | 116.4 |
| O7-C6-C8 | 121.4 |
| C6-C8-C9 | 117.5 |
| C6-C8-C14 | 122.4 |
| C9-C8-C14 | 120.1 |
| C8-C9-C10 | 120.0 |
| C9-C10-C11 | 120.5 |
| C10-C11-C12 | 119.0 |